## Calculated geometry (gas phase, Å, at the energy minimum)

20
C5H10N2O3
C -0.22 0.87 -0.33
C 0.98 1.62 -0.88
H 1.95 0.10 -1.79
H -0.19 -1.82 1.68
C -0.59 -1.09 0.98
O -2.61 -2.19 1.24
H 1.24 2.42 -0.18
C 0.01 0.29 1.07
H 0.69 2.10 -1.82
C -0.33 -1.45 -0.47
N 2.12 0.71 -1.01
O -2.65 -0.03 1.37
O -0.51 -0.24 -1.19
H -1.03 -2.20 -0.86
H -1.09 1.52 -0.34
H 2.96 1.23 -1.22
H 0.69 -1.82 -0.56
H 1.08 0.19 1.25
H -0.44 0.90 1.85
N -2.08 -1.09 1.22
SMILES: NC[C@@H]1C[C@@H]([N+](=O)[O-])CO1